Bonds broken and formed (calculated, isolated molecules, 298.15 K, bond dissociation enthalpies in kcal/mol, machine-learned potential, ±0.6 kcal/mol)

CC(=O)Oc1ccc2c(CO)c[nH]c2c1 + [H][H] -> C + O=COc1ccc2c(CO)c[nH]c2c1: ΔH -5.2 kcal/mol
  broken: C-C in CC(=O)Oc1ccc2c(CO)c[nH]c2c1 93.4, H-H in [H][H] 104.1
  formed: C-H in C 104.7, C-H in O=COc1ccc2c(CO)c[nH]c2c1 98.0

CC(=O)Oc1ccc2c(N(C)C)c[nH]c2c1 + CCl -> C + CN(C)c1c[nH]c2cc(OC(=O)CCl)ccc12: ΔH 1.4 kcal/mol
  broken: H-C in CC(=O)Oc1ccc2c(N(C)C)c[nH]c2c1 98.4, C-Cl in CCl 83.6
  formed: H-C in C 104.7, C-Cl in CN(C)c1c[nH]c2cc(OC(=O)CCl)ccc12 75.9

CC(=O)Oc1ccc2c(N)c[nH]c2c1 + C -> COC(C)=O + Nc1c[nH]c2ccccc12: ΔH 4.5 kcal/mol
  broken: O-C in CC(=O)Oc1ccc2c(N)c[nH]c2c1 99.9, C-H in C 104.7
  formed: O-C in COC(C)=O 87.2, C-H in Nc1c[nH]c2ccccc12 112.9